Calculated reaction enthalpies from bond strengths (gas phase, 298.15 K, bond dissociation enthalpies in kJ/mol, from a machine-learned potential, ±1.9 kJ/mol)

FCC1C=N1 + C -> CC1C=N1 + CF: ΔH 17.9 kJ/mol
  broken: C-C in FCC1C=N1 397.6, C-H in C 438.0
  formed: C-C in CC1C=N1 395.0, C-H in CF 422.7

O=Cc1cnns1 + ClCl -> Cl + O=Cc1snnc1Cl: ΔH -108.2 kJ/mol
  broken: H-C in O=Cc1cnns1 488.4, Cl-Cl in ClCl 242.0
  formed: H-Cl in Cl 431.1, C-Cl in O=Cc1snnc1Cl 407.5

O=[N+]([O-])c1cscc1F + ClCl -> Cl + O=[N+]([O-])c1c(F)csc1Cl: ΔH -86.9 kJ/mol
  broken: H-C in O=[N+]([O-])c1cscc1F 505.1, Cl-Cl in ClCl 242.0
  formed: H-Cl in Cl 431.1, C-Cl in O=[N+]([O-])c1c(F)csc1Cl 402.9

CC(C)C=CP + S -> PC=CS + CCC: ΔH 19.5 kJ/mol
  broken: C-C in CC(C)C=CP 408.3, S-H in S 380.5
  formed: C-S in PC=CS 357.5, C-H in CCC 411.8